Electron affinities of radicals (calculated, isolated molecules, 298.15 K, ±3 kJ/mol)

radical	anion	electron affinity (kJ/mol)
COC1CC(CC(=O)c2cnc(F)cc2CC[O])C(CC2CC2)C1	COC1CC(CC(=O)c2cnc(F)cc2CC[O-])C(CC2CC2)C1	252
COC1CC([CH]C(=O)c2cnc(F)cc2CCO)C(CC2CC2)C1	COC1CC([CH-]C(=O)c2cnc(F)cc2CCO)C(CC2CC2)C1	288